Electron affinities of radicals (computed, isolated molecules, 298.15 K, ±2 kJ/mol):

radical                      anion                         electron affinity (kJ/mol)
COC(=O)[CH]C(=O)N(C)CC(N)=O  COC(=O)[CH-]C(=O)N(C)CC(N)=O  287.1
COC(=O)CC(=O)N(C)[CH]C(N)=O  COC(=O)CC(=O)N(C)[CH-]C(N)=O  216.8
COC(=O)CC(=O)N(C)CC([NH])=O  COC(=O)CC(=O)N(C)CC([NH-])=O  333.0